Effects of one substituent (computed, isolated molecules, 298.15 K, ±2 kJ/mol)

Bond dissociation enthalpy

substituent: molecule; product; bond dissociation enthalpy (kJ/mol)
carbamoyl: NC(=O)CC(O)F; [CH2]C(N)=O + O[CH]F; 383
allyl: C=CCCC(O)F; [CH2]CC=C + O[CH]F; 388
benzyl: OC(F)CCc1ccccc1; O[CH]F + [CH2]Cc1ccccc1; 389
H: CC(O)F; [CH3] + O[CH]F; 390
fluoromethyl: OC(F)CCF; O[CH]F + [CH2]CF; 391
carboxymethyl: O=C(O)CCC(O)F; [CH2]CC(=O)O + O[CH]F; 393
aminomethyl: NCCC(O)F; [CH2]CN + O[CH]F; 403

substituent: molecule; product; bond dissociation enthalpy (kJ/mol)
cyclopropyl: N#CCc1ncccc1C1CC1; N#CCc1nc[c]cc1C1CC1 + [H]; 475
ethyl: CCc1cccnc1CC#N; CCc1c[c]cnc1CC#N + [H]; 475
methyl: Cc1cccnc1CC#N; Cc1c[c]cnc1CC#N + [H]; 475
phenyl: N#CCc1ncccc1-c1ccccc1; N#CCc1nc[c]cc1-c1ccccc1 + [H]; 475
aminomethyl: N#CCc1ncccc1CN; N#CCc1nc[c]cc1CN + [H]; 475
H: 2-cyanomethylpyridine, N#CCc1ccccn1; N#CCc1cc[c]cn1 + [H]; 477

Deprotonation enthalpy

substituent: molecule; product; deprotonation enthalpy (kJ/mol)
nitro: CC(C)(C)CSC[N+](=O)[O-]; CC(C)(C)CS[CH-][N+](=O)[O-]; 1445
formyl: CC(C)(C)CSCC=O; CC(C)(C)CS[CH-]C=O; 1476
carboxy: CC(C)(C)CSCC(=O)O; CC(C)(C)CS[CH-]C(=O)O; 1482
methylsulfonyl: CC(C)(C)CSCS(C)(=O)=O; CC(C)(C)CS[CH-]S(C)(=O)=O; 1482
acetyl: CC(=O)CSCC(C)(C)C; CC(=O)[CH-]SCC(C)(C)C; 1487
cyano: CC(C)(C)CSCC#N; CC(C)(C)CS[CH-]C#N; 1492
methoxycarbonyl: COC(=O)CSCC(C)(C)C; COC(=O)[CH-]SCC(C)(C)C; 1494
carbamoyl: CC(C)(C)CSCC(N)=O; CC(C)(C)CS[CH-]C(N)=O; 1512